**Conformers (calculated, gas phase, atoms numbered as in the SMILES, hydrogens last, ±0.4 kJ/mol)**

C=C/C=C(\S)C(=O)C(C)C:

| conformer | shape | relative energy (kJ/mol) |
| --- | --- | --- |
| 1 | C1-C2-C3-C4 180°; C3-C4-S5-H15 179°; C3-C4-C6-O7 -179°; C4-C6-C8-C9 81° | 0.00 |
| 2 | C1-C2-C3-C4 4°; C3-C4-S5-H15 178°; C3-C4-C6-O7 -179°; C4-C6-C8-C9 -158° | 12.00 |
| 3 | C1-C2-C3-C4 176°; C3-C4-S5-H15 136°; C3-C4-C6-O7 -27°; C4-C6-C8-C9 167° | 16.01 |

C=C/C=C(\S)C(=O)[C@H]1CO1:

| conformer | shape | relative energy (kJ/mol) |
| --- | --- | --- |
| 1 | C1-C2-C3-C4 -179°; C3-C4-S5-H15 179°; C3-C4-C6-O7 -176°; C4-C6-C8-C9 -142° | 0.00 |
| 2 | C1-C2-C3-C4 -179°; C3-C4-S5-H15 -177°; C3-C4-C6-O7 174°; C4-C6-C8-C9 133° | 0.18 |
| 3 | C1-C2-C3-C4 -176°; C3-C4-S5-H15 -146°; C3-C4-C6-O7 16°; C4-C6-C8-C9 -149° | 11.10 |
| 4 | C1-C2-C3-C4 11°; C3-C4-S5-H15 175°; C3-C4-C6-O7 -174°; C4-C6-C8-C9 -145° | 11.19 |

C=C/C=C(/S)C(=O)CC#N:

| conformer | shape | relative energy (kJ/mol) |
| --- | --- | --- |
| 1 | C1-C2-C3-C4 -180°; C3-C4-S5-H15 -132°; C3-C4-C6-O7 23°; C4-C6-C8-C9 -80° | 0.00 |
| 2 | C1-C2-C3-C4 -180°; C3-C4-S5-H15 -107°; C3-C4-C6-O7 -23°; C4-C6-C8-C9 -54° | 0.59 |
| 3 | C1-C2-C3-C4 -174°; C3-C4-S5-H15 -180°; C3-C4-C6-O7 -172°; C4-C6-C8-C9 -92° | 6.10 |
| 4 | C1-C2-C3-C4 -179°; C3-C4-S5-H15 -179°; C3-C4-C6-O7 179°; C4-C6-C8-C9 -179° | 7.59 |

C=C/C=C(/S)C(=O)COC:

| conformer | shape | relative energy (kJ/mol) |
| --- | --- | --- |
| 1 | C1-C2-C3-C4 -177°; C3-C4-S5-H15 -128°; C3-C4-C6-O7 -35°; C4-C6-C8-O9 -38°; C6-C8-O9-C10 -69° | 0.00 |
| 2 | C1-C2-C3-C4 -174°; C3-C4-S5-H15 -178°; C3-C4-C6-O7 -176°; C4-C6-C8-O9 -79°; C6-C8-O9-C10 -72° | 3.09 |
| 3 | C1-C2-C3-C4 179°; C3-C4-S5-H15 125°; C3-C4-C6-O7 32°; C4-C6-C8-O9 43°; C6-C8-O9-C10 -180° | 3.68 |
| 4 | C1-C2-C3-C4 -180°; C3-C4-S5-H15 -163°; C3-C4-C6-O7 154°; C4-C6-C8-O9 -40°; C6-C8-O9-C10 178° | 6.23 |
| 5 | C1-C2-C3-C4 -178°; C3-C4-S5-H15 143°; C3-C4-C6-O7 -109°; C4-C6-C8-O9 180°; C6-C8-O9-C10 -76° | 7.35 |

C=C/C=C(\S)C(=O)S(C)(=O)=O:

| conformer | shape | relative energy (kJ/mol) |
| --- | --- | --- |
| 1 | C1-C2-C3-C4 180°; C3-C4-S5-H16 179°; C3-C4-C6-O7 -179°; C4-C6-S8-C9 180° | 0.00 |
| 2 | C1-C2-C3-C4 178°; C3-C4-S5-H16 -7°; C3-C4-C6-O7 -178°; C4-C6-S8-C9 180° | 12.00 |
| 3 | C1-C2-C3-C4 12°; C3-C4-S5-H16 176°; C3-C4-C6-O7 -178°; C4-C6-S8-C9 -180° | 12.72 |
| 4 | C1-C2-C3-C4 -176°; C3-C4-S5-H16 -150°; C3-C4-C6-O7 12°; C4-C6-S8-C9 -178° | 14.78 |
| 5 | C1-C2-C3-C4 180°; C3-C4-S5-H16 -177°; C3-C4-C6-O7 175°; C4-C6-S8-C9 -72° | 19.21 |

C=C/C=C(/S)C(=O)c1ccc(C)cc1:

| conformer | shape | relative energy (kJ/mol) |
| --- | --- | --- |
| 1 | C1-C2-C3-C4 179°; C3-C4-S5-H19 149°; C3-C4-C6-O7 -127°; C4-C6-C8-C9 19° | 0.00 |
| 2 | C1-C2-C3-C4 -179°; C3-C4-S5-H19 149°; C3-C4-C6-O7 -70°; C4-C6-C8-C9 -14° | 3.88 |
| 3 | C1-C2-C3-C4 -178°; C3-C4-S5-H19 12°; C3-C4-C6-O7 -52°; C4-C6-C8-C9 -22° | 8.52 |
| 4 | C1-C2-C3-C4 -178°; C3-C4-S5-H19 10°; C3-C4-C6-O7 -56°; C4-C6-C8-C9 163° | 8.53 |
| 5 | C1-C2-C3-C4 -178°; C3-C4-S5-H19 -1°; C3-C4-C6-O7 -76°; C4-C6-C8-C9 172° | 9.64 |